# Computed heats of reaction (gas phase, 298.15 K, from a machine-learned potential, ±0.03 eV)

reaction: heat of reaction (eV) | ΔG (eV)
COC(=O)CC(C)C[N+](=O)[O-] + water (O) ⇌ CC(CC(=O)O)C[N+](=O)[O-] + methanol (CO): 0.222 | 0.164
COC(=O)CC(C)C[N+](=O)[O-] + 3 hydrogen ([H][H]) ⇌ COC(=O)CC(C)CN + 2 water (O): -4.454 | -4.307